## Calculated geometry (isolated molecules, Å, at the energy minimum)

### CCOc1nc(/C=C/[C@@]23CCCC[C@H]2CCCC3)n[nH]1, C16H25N3O

45
CCOc1nc(/C=C/[C@@]23CCCC[C@H]2CCCC3)n[nH]1
C 0.4720 1.4939 -2.2610
H 2.4507 1.4131 3.3980
H -4.4297 -0.3069 -0.8305
H -2.7713 -0.9830 -2.5176
H 0.4348 0.2125 0.1160
H -1.4706 2.0239 -0.2677
H -3.9098 2.1496 -0.7061
C 3.0299 0.7123 3.9959
C 1.3074 0.5285 -3.0968
C -0.1501 -1.1763 2.2513
H -1.6516 -1.8737 0.8868
H 0.4340 2.4731 -2.7442
H 0.2455 -2.0324 5.1516
H -1.7705 2.9440 -1.7345
C -0.8114 -1.1959 0.9576
H -0.6323 -1.4328 -3.3241
H 1.7925 -0.8921 -1.5497
C -0.4163 -0.4329 -0.0667
C -1.0018 -0.4356 -1.4586
H 3.4683 1.2316 4.8431
H 2.3348 0.8877 -3.1769
C -1.8388 1.9456 -1.2960
H -2.5357 -1.9132 -1.0551
N 0.3114 -1.6198 4.2408
H 4.7863 0.7510 2.7819
C 1.2800 -0.8819 -2.5151
N -0.5681 -1.9370 3.2472
H 0.9013 0.4998 -4.1127
C -0.9532 0.9815 -2.0761
H -3.1612 0.0582 0.3242
C 1.1817 -0.7019 3.7923
H -1.3859 0.8785 -3.0815
C 4.0813 0.0147 3.1666
C -3.2881 1.4691 -1.2897
H 0.9470 1.6519 -1.2890
H -3.6698 1.4905 -2.3154
H 1.8251 -1.5672 -3.1662
C -3.4022 0.0498 -0.7404
H 4.6298 -0.7049 3.7715
O 2.1230 -0.2331 4.6001
H -0.1676 -2.3761 -1.9098
N 0.9403 -0.3888 2.5436
H 3.6239 -0.4977 2.3238
C -2.4610 -0.9056 -1.4705
C -0.1540 -1.3721 -2.3403

Rotational constants (GHz): 0.516, 0.190, 0.165

### CCOc1nc(/C=C/[C@@]23CCCC[C@@H]2CCCC3)n[nH]1, C16H25N3O

45
CCOc1nc(/C=C/[C@@]23CCCC[C@@H]2CCCC3)n[nH]1
H -1.7204 -2.2948 -3.1540
C 1.9865 -3.3600 0.2277
N -3.5553 2.3108 1.9331
H 0.5991 -1.8886 -3.8610
C 0.3822 -1.4724 -0.4903
H 1.4929 -4.1299 -0.3705
H 1.4834 -1.6133 1.3540
H 3.8211 -3.4851 -0.9113
H -1.7467 -0.7818 -2.2675
H -1.3974 -2.6733 -0.7043
C 2.5279 -1.9952 -1.7913
H 0.1586 -2.7545 1.2272
C -2.1793 0.9938 1.0714
H -2.3595 -0.8643 0.0091
C -2.3177 2.7926 2.1274
H 0.3928 0.6936 -2.2484
H 0.2789 5.9477 3.8371
H 3.6528 -2.0179 0.0406
C 3.1056 -2.7274 -0.5881
H -0.3378 4.4532 1.9225
C 1.5243 -0.9172 -1.3776
H 2.3902 -3.8618 1.1087
C 0.0334 -1.0610 -3.4261
H -0.0443 -3.2323 -1.6527
C 0.9806 -2.3023 0.6672
H 1.7813 0.1964 -3.2037
N -1.4124 2.0047 1.6053
C 0.9572 -0.1779 -2.5919
H 3.3242 -1.5230 -2.3720
C -0.5712 -2.3308 -1.3324
H -0.2200 3.5289 3.4191
H -0.3708 -0.4883 -4.2622
H 2.0538 -2.7243 -2.4526
C -0.7620 4.3292 2.9178
C -1.1033 -1.6098 -2.5703
H 0.3400 0.4631 0.5590
H 2.0748 -0.1929 -0.7640
C -0.3167 -0.3069 0.1621
H -1.1887 5.4605 4.6914
N -3.4814 1.1352 1.2447
C -0.7481 5.6105 3.7081
H -4.4345 2.6960 2.2212
O -2.1404 3.9329 2.7814
C -1.6283 -0.1507 0.3646
H -1.3054 6.3887 3.1912

Rotational constants (GHz): 0.607, 0.151, 0.141

### CCOc1nc(/C=C\[C@@]23CCCC[C@H]2CCCC3)n[nH]1, C16H25N3O

45
CCOc1nc(/C=C\[C@@]23CCCC[C@H]2CCCC3)n[nH]1
H -0.7200 0.6412 -1.7229
H -2.0233 4.4478 -0.1920
O -1.6533 -4.7519 -0.6232
H -0.7295 4.4005 -1.3784
N -0.2977 -1.6129 -1.1584
H -0.5788 3.3624 1.4838
C 2.1803 2.8919 1.2014
H -0.5358 -3.1916 -2.4730
H -0.8416 -0.7438 2.0350
N -0.6767 -2.8646 -1.5358
H 2.6708 0.1329 1.1193
C -0.4718 -0.4765 1.0530
H -3.0387 -4.7159 0.9064
H 0.1002 2.1048 -2.2450
H -2.1336 1.9787 -0.1696
C 1.0669 2.9134 0.1580
H 2.4599 3.9190 1.4486
H -1.4320 -5.2839 1.3585
H -3.0213 -7.2102 1.1403
C -0.6411 -1.5833 0.1188
C 0.0373 0.7605 0.9198
H 3.8704 0.1939 -0.1585
H -2.2993 2.5582 -1.8166
H 0.2405 4.7726 0.8472
C -2.6019 -6.7363 0.2548
C 3.3954 2.1168 0.7029
H 4.1617 2.0715 1.4787
H 2.2399 1.2975 -1.6680
H 0.0050 1.3310 1.8410
H 1.8142 2.4408 2.1290
C 0.6351 1.4879 -0.2671
H 1.6162 -0.2464 -1.1066
C -0.4018 1.6290 -1.3949
C 1.8864 0.7566 -0.7828
H 3.8326 2.6526 -0.1454
C -1.5995 2.4781 -0.9828
C -1.1629 3.8662 -0.5271
C -2.1955 -5.3247 0.5834
C -0.1189 3.7756 0.5807
C -1.2146 -3.5082 -0.4883
N -1.2188 -2.7496 0.5779
H -1.7426 -7.3166 -0.0741
C 3.0038 0.7131 0.2541
H 1.4868 3.3693 -0.7496
H -3.3527 -6.7477 -0.5324

Rotational constants (GHz): 0.753, 0.155, 0.143

### C#CCC[C@H](C)c1ccccc1, C12H14

26
C#CCC[C@H](C)c1ccccc1
C -0.0238 -1.1666 -0.2069
H -0.7230 0.6618 1.8077
C 0.4243 0.2304 -0.5715
H 0.5095 -3.2309 -0.5792
H -4.5628 -0.7586 0.7910
C 1.2318 2.8410 -1.2110
C -2.4341 -0.5039 1.5290
C 1.7132 0.6755 -0.2676
C 2.1152 1.9673 -0.5837
H -0.4168 -2.3659 1.5329
H -1.0327 -1.2993 -0.6048
H -0.7489 3.0830 -2.0007
H -1.4578 0.7889 -1.4253
C -3.5635 -0.6426 1.1294
H 1.8971 -2.1532 -0.4421
C -0.4518 1.1165 -1.1960
C -1.0550 -0.3611 1.9945
H 3.1175 2.2927 -0.3418
H -1.0294 -0.5136 3.0740
C 0.8781 -2.2339 -0.8218
C -0.0538 2.4117 -1.5160
H 0.9161 -2.1347 -1.9057
C -0.1010 -1.3443 1.3117
H 2.4121 0.0080 0.2205
H 0.8954 -1.2137 1.7413
H 1.5440 3.8457 -1.4580

Rotational constants (GHz): 1.373, 0.666, 0.547

### CCCc1cccc(C(C)=O)c1, C11H14O

26
CCCc1cccc(C(C)=O)c1
H 0.5649 -4.4973 -1.9395
C -0.2347 -3.7585 -1.9220
C 1.4458 3.9978 0.8486
C -1.0293 -1.5702 -0.9316
H 0.1919 2.4196 2.4737
H -0.3716 -3.3879 -2.9380
C -0.7694 0.5218 2.2321
H -1.1540 -4.2659 -1.6279
H -1.6568 -1.3566 1.7044
C 1.0963 2.8719 -0.0917
C -1.0963 -0.5004 1.3503
C 0.0837 -2.6176 -0.9681
H 1.0163 -2.1314 -1.2615
H 0.5426 4.4344 1.2741
C 0.0002 0.6689 -0.4287
H 0.3121 0.7529 -1.4615
H -1.1829 -1.1767 -1.9384
H 1.9934 4.7548 0.2968
H 2.0560 3.6316 1.6740
C 0.3331 1.7043 0.4460
H -1.0736 0.4603 3.2674
H 0.2406 -3.0042 0.0413
C -0.0549 1.6264 1.7833
O 1.4259 2.9119 -1.2603
C -0.7159 -0.4399 0.0075
H -1.9633 -2.0499 -0.6302

Rotational constants (GHz): 1.742, 0.488, 0.398

### C=C[C@H]1CCC(=O)[C@H](C2CC2)C1, C11H16O

28
C=C[C@H]1CCC(=O)[C@H](C2CC2)C1
H 0.1841 1.3999 1.4772
C -1.3874 -0.8425 1.9011
H 1.2427 1.5206 -2.2632
C 2.0116 0.6205 -0.3852
H 2.7287 2.3395 -1.6079
H -2.3394 -1.3098 2.1581
H 2.3898 -0.7029 -2.1175
C 2.8080 0.1137 -1.5471
C 2.1186 1.4500 -1.6334
H 2.5823 0.9533 0.4710
C -2.5062 -0.0211 -0.1765
H 3.8826 0.0998 -1.4564
H -0.2514 -2.7079 1.9164
C -0.2869 0.9844 0.5822
H -0.9287 -2.2548 0.3398
H -3.3712 -0.6217 0.0908
C -1.6235 0.3612 0.9818
H -1.5169 0.9228 -1.7936
H -3.0664 0.0126 -2.2014
C -0.4592 -1.8734 1.2507
H -2.1795 1.1048 1.5627
H -0.9370 -0.4970 2.8343
H 0.2401 -0.4016 -0.9725
O 1.9116 -1.5652 1.3245
C -2.3495 0.3215 -1.4546
C 0.6950 -0.0169 -0.0529
H -0.4361 1.8186 -0.1048
C 0.8440 -1.2087 0.8764

Rotational constants (GHz): 1.294, 0.783, 0.569